Enthalpies of homolysis of CC(C)(C)c1ncc(-c2ccccc2)cn1 (calculated, isolated molecules, 298.15 K, ±3 kJ/mol):

bond	radicals formed	enthalpy of homolysis (kJ/mol)
C-C	[CH3] (methyl radical) + C[C](C)c1ncc(-c2ccccc2)cn1	313
C-C	C[C](C)C (tert-butyl radical) + [c]1ncc(-c2ccccc2)cn1	414
C-C	CC(C)(C)c1nc[c]cn1 + [c]1ccccc1 (phenyl radical)	500
C-H	[CH2]C(C)(C)c1ncc(-c2ccccc2)cn1 + [H] (hydrogen atom)	428
C-H	CC(C)(C)c1n[c]c(-c2ccccc2)cn1 + [H] (hydrogen atom)	441
C-H	CC(C)(C)c1ncc(-c2[c]cccc2)cn1 + [H] (hydrogen atom)	470
C-H	CC(C)(C)c1ncc(-c2c[c]ccc2)cn1 + [H] (hydrogen atom)	472
C-H	CC(C)(C)c1ncc(-c2cc[c]cc2)cn1 + [H] (hydrogen atom)	473